# Enthalpies of homolysis (computed, gas phase, 298.15 K, ±1.8 kJ/mol)

## C#CC=CC1CC1

| bond | radicals formed | enthalpy of homolysis (kJ/mol) |
| --- | --- | --- |
| C-H | C#CC=C[C]1CC1 + [H] (hydrogen atom) | 386 |
| C-H | C#C[C]=CC1CC1 + [H] (hydrogen atom) | 430 |
| C-H | C#CC=CC1[CH]C1 + [H] (hydrogen atom) | 460 |
| C-H | C#CC=[C]C1CC1 + [H] (hydrogen atom) | 461 |
| C-C | [CH]=CC#C + [CH]1CC1 | 479 |
| C-H | [C]#CC=CC1CC1 + [H] (hydrogen atom) | 537 |
| C-C | [C]#C + [CH]=CC1CC1 | 584 |

## C#CC=CCC#C

| bond | radicals formed | enthalpy of homolysis (kJ/mol) |
| --- | --- | --- |
| C-H | C#C[CH]C=CC#C + [H] (hydrogen atom) | 317 |
| C-C | [CH]=CC#C + C#C[CH2] | 385 |
| C-H | C#C[C]=CCC#C + [H] (hydrogen atom) | 430 |
| C-C | C#CC=C[CH2] + [C]#C | 443 |
| C-H | C#CC=[C]CC#C + [H] (hydrogen atom) | 466 |
| C-H | [C]#CC=CCC#C + [H] (hydrogen atom) | 546 |
| C-H | [C]#CCC=CC#C + [H] (hydrogen atom) | 559 |
| C-C | [C]#C + [CH]=CCC#C | 583 |

## C#CC=CCC=C

| bond | radicals formed | enthalpy of homolysis (kJ/mol) |
| --- | --- | --- |
| C-H | C#CC=C[CH]C=C + [H] (hydrogen atom) | 306 |
| C-C | C#CC=C[CH2] + [CH]=C (vinyl radical) | 343 |
| C-C | [CH]=CC#C + [CH2]C=C (allyl radical) | 372 |
| C-H | C#C[C]=CCC=C + [H] (hydrogen atom) | 428 |
| C-H | C#CC=CC[C]=C + [H] (hydrogen atom) | 453 |
| C-H | C#CC=[C]CC=C + [H] (hydrogen atom) | 462 |
| C-H | [CH]=CCC=CC#C + [H] (hydrogen atom) | 465 |
| C-H | [C]#CC=CCC=C + [H] (hydrogen atom) | 544 |
| C-C | [C]#C + [CH]=CCC=C | 581 |